## Calculated reaction thermochemistry (gas phase, 298.15 K, machine-learned potential, ±0.7 kcal/mol)

{"reaction": "NCc1ccc(CO)cc1 + ClCl ⇌ NC(Cl)c1ccc(CO)cc1 + Cl", "type": "chlorination of a saturated carbon", "heat_of_reaction_kcal_per_mol": -33.5, "delta_g_kcal_per_mol": -32.6}
{"reaction": "NCc1ccc(O)cc1 + O[N+](=O)[O-] ⇌ NCc1ccc(O)cc1[N+](=O)[O-] + O", "type": "nitration of the aromatic ring with nitric acid", "heat_of_reaction_kcal_per_mol": -28.9, "delta_g_kcal_per_mol": -26.9}
{"reaction": "NCc1ccc(O[N+](=O)[O-])cc1 + O[N+](=O)[O-] ⇌ NCc1ccc(O[N+](=O)[O-])cc1[N+](=O)[O-] + O", "type": "nitration of the aromatic ring with nitric acid", "heat_of_reaction_kcal_per_mol": -26.6, "delta_g_kcal_per_mol": -24.7}
{"reaction": "Nc1ccc(Br)cc1 + ClCl ⇌ Nc1ccc(Br)cc1Cl + Cl", "type": "chlorination of the aromatic ring", "heat_of_reaction_kcal_per_mol": -29.9, "delta_g_kcal_per_mol": -29.3}
{"reaction": "Nc1ccc(C(=O)OO)cc1 + O[N+](=O)[O-] ⇌ Nc1ccc(C(=O)OO)c([N+](=O)[O-])c1 + O", "type": "nitration of the aromatic ring with nitric acid", "heat_of_reaction_kcal_per_mol": -21.7, "delta_g_kcal_per_mol": -20.2}
{"reaction": "Nc1ccc(C2CO2)cc1 + ClCl ⇌ Nc1ccc(C2CO2)c(Cl)c1 + Cl", "type": "chlorination of the aromatic ring", "heat_of_reaction_kcal_per_mol": -29.4, "delta_g_kcal_per_mol": -28.9}
{"reaction": "Nc1ccc(C=O)cc1 + NO ⇌ Nc1ccc(C=NO)cc1 + O", "type": "oxime formation", "heat_of_reaction_kcal_per_mol": -11.2, "delta_g_kcal_per_mol": -10.1}
{"reaction": "Nc1ccc(CC(=O)O)cc1 + C ⇌ CCc1ccc(N)cc1 + O=CO", "type": "exchange of groups with methane", "heat_of_reaction_kcal_per_mol": 8.9, "delta_g_kcal_per_mol": 6.9}